Computed conformers of CCN(C)/C=C/C#N (gas phase, atoms numbered as in the SMILES, hydrogens last, machine-learned potential, ±0.4 kJ/mol)

conformer: shape, relative energy (kJ/mol)
1: C1-C2-N3-C4 70°; C2-N3-C5-C6 161°, 0.0
2: C1-C2-N3-C4 79°; C2-N3-C5-C6 -6°, 2.9